Computed conformers (gas phase, atoms numbered as in the SMILES, hydrogens last, ±0.004 eV):

COC(=O)[C@H]1CCC[C@@H](CN)O1:

| conformer | shape | energy above the lowest (eV) |
| --- | --- | --- |
| 1 | C1-O2-C3-O4 1°; O2-C3-C5-C6 69°; C8-C9-C10-N11 -177°; C9-C10-N11-H26 -61°; C3 on C5 equatorial; C10 on C9 equatorial | 0.000 |
| 2 | C1-O2-C3-O4 -1°; O2-C3-C5-C6 -163°; C8-C9-C10-N11 -176°; C9-C10-N11-H26 -175°; C3 on C5 equatorial; C10 on C9 equatorial | 0.009 |
| 3 | C1-O2-C3-O4 0°; O2-C3-C5-C6 71°; C8-C9-C10-N11 64°; C9-C10-N11-H26 -65°; C3 on C5 equatorial; C10 on C9 equatorial | 0.038 |
| 4 | C1-O2-C3-O4 1°; O2-C3-C5-C6 -92°; C8-C9-C10-N11 64°; C9-C10-N11-H26 51°; C3 on C5 equatorial; C10 on C9 equatorial | 0.040 |

C=C[C@H](CC(=O)O)O/C=C/Cc1ccccc1:

| conformer | shape | energy above the lowest (eV) |
| --- | --- | --- |
| 1 | C1-C2-C3-C4 121°; C2-C3-C4-C5 154°; C3-C4-C5-O6 -59°; C4-C5-O7-H24 -176°; C2-C3-O8-C9 -161° | 0.000 |
| 2 | C1-C2-C3-C4 -100°; C2-C3-C4-C5 74°; C3-C4-C5-O6 28°; C4-C5-O7-H24 -178°; C2-C3-O8-C9 -74° | 0.008 |
| 3 | C1-C2-C3-C4 119°; C2-C3-C4-C5 72°; C3-C4-C5-O6 16°; C4-C5-O7-H24 -178°; C2-C3-O8-C9 -161° | 0.016 |
| 4 | C1-C2-C3-C4 -106°; C2-C3-C4-C5 61°; C3-C4-C5-O6 -128°; C4-C5-O7-H24 180°; C2-C3-O8-C9 -75° | 0.058 |
| 5 | C1-C2-C3-C4 -10°; C2-C3-C4-C5 78°; C3-C4-C5-O6 -125°; C4-C5-O7-H24 180°; C2-C3-O8-C9 -157° | 0.067 |

C=C[C@H](CC(=O)O)O/C=C\Cc1ccccc1:

| conformer | shape | energy above the lowest (eV) |
| --- | --- | --- |
| 1 | C1-C2-C3-C4 -119°; C2-C3-C4-C5 -180°; C3-C4-C5-O6 -59°; C4-C5-O7-H24 -171°; C2-C3-O8-C9 -81° | 0.000 |
| 2 | C1-C2-C3-C4 116°; C2-C3-C4-C5 173°; C3-C4-C5-O6 -41°; C4-C5-O7-H24 -179°; C2-C3-O8-C9 -86° | 0.059 |
| 3 | C1-C2-C3-C4 121°; C2-C3-C4-C5 69°; C3-C4-C5-O6 14°; C4-C5-O7-H24 -178°; C2-C3-O8-C9 -160° | 0.098 |
| 4 | C1-C2-C3-C4 -114°; C2-C3-C4-C5 -63°; C3-C4-C5-O6 21°; C4-C5-O7-H24 -178°; C2-C3-O8-C9 -65° | 0.100 |
| 5 | C1-C2-C3-C4 -115°; C2-C3-C4-C5 169°; C3-C4-C5-O6 -45°; C4-C5-O7-H24 179°; C2-C3-O8-C9 -157° | 0.121 |

N[C@H]1CC[C@H]2CNS[C@H]2[C@H](C(F)(F)F)CC1:

| conformer | shape | energy above the lowest (eV) |
| --- | --- | --- |
| 1 | H17-N1-C2-C3 51°; C9-C10-C11-F12 -67° | 0.000 |
| 2 | H17-N1-C2-C3 178°; C9-C10-C11-F12 -67° | 0.010 |
| 3 | H17-N1-C2-C3 59°; C9-C10-C11-F12 66° | 0.046 |
| 4 | H17-N1-C2-C3 51°; C9-C10-C11-F12 175° | 0.137 |
| 5 | H17-N1-C2-C3 171°; C9-C10-C11-F12 174° | 0.150 |

N[C@H]1CC[C@H]2CNS[C@H]2[C@@H](C(F)(F)F)CC1:

| conformer | shape | energy above the lowest (eV) |
| --- | --- | --- |
| 1 | H17-N1-C2-C3 176°; C9-C10-C11-F12 -170° | 0.000 |
| 2 | H17-N1-C2-C3 174°; C9-C10-C11-F12 -173° | 0.082 |
| 3 | H17-N1-C2-C3 -61°; C9-C10-C11-F12 -173° | 0.100 |
| 4 | H17-N1-C2-C3 180°; C9-C10-C11-F12 -50° | 0.111 |
| 5 | H17-N1-C2-C3 61°; C9-C10-C11-F12 -60° | 0.188 |

N[C@H]1CC[C@H]2CNS[C@@H]2[C@@H](C(F)(F)F)CC1:

| conformer | shape | energy above the lowest (eV) |
| --- | --- | --- |
| 1 | H17-N1-C2-C3 62°; C9-C10-C11-F12 -52° | 0.000 |
| 2 | H17-N1-C2-C3 51°; C9-C10-C11-F12 69° | 0.017 |
| 3 | H17-N1-C2-C3 178°; C9-C10-C11-F12 62° | 0.058 |
| 4 | H17-N1-C2-C3 -63°; C9-C10-C11-F12 62° | 0.067 |
| 5 | H17-N1-C2-C3 60°; C9-C10-C11-F12 178° | 0.092 |